**Conformers (calculated, gas phase, atoms numbered as in the SMILES, hydrogens last, from a machine-learned potential, ±0.1 kcal/mol)**

CCC(=O)c1cccc(C(=O)C(=O)OC)c1C:

conformer: shape, ΔE (kcal/mol)
1: C1-C2-C3-O4 9°; C2-C3-C5-C6 -25°; C8-C9-C10-O11 33°; C9-C10-C12-O13 45°; C10-C12-O14-C15 -177°, 0.00
2: C1-C2-C3-O4 9°; C2-C3-C5-C6 -21°; C8-C9-C10-O11 35°; C9-C10-C12-O13 40°; C10-C12-O14-C15 -177°, 0.01
3: C1-C2-C3-O4 10°; C2-C3-C5-C6 -33°; C8-C9-C10-O11 -147°; C9-C10-C12-O13 37°; C10-C12-O14-C15 -175°, 0.60
4: C1-C2-C3-O4 -115°; C2-C3-C5-C6 32°; C8-C9-C10-O11 -33°; C9-C10-C12-O13 -43°; C10-C12-O14-C15 177°, 0.78
5: C1-C2-C3-O4 -11°; C2-C3-C5-C6 31°; C8-C9-C10-O11 150°; C9-C10-C12-O13 79°; C10-C12-O14-C15 -177°, 0.94

C[P@@H]Cc1cccs1:

1: C1-P2-C3-C4 43°; P2-C3-C4-C5 -105°, 0.00
2: C1-P2-C3-C4 46°; P2-C3-C4-C5 74°, 0.46
3: C1-P2-C3-C4 -69°; P2-C3-C4-C5 -68°, 0.83
4: C1-P2-C3-C4 167°; P2-C3-C4-C5 80°, 1.36

C#CC/C(=N/C)[S@@](C)=O:

1: C2-C3-C4-N5 -101°; C3-C4-S7-C8 -97°, 0.00
2: C2-C3-C4-N5 95°; C3-C4-S7-C8 -104°, 1.51
3: C2-C3-C4-N5 129°; C3-C4-S7-C8 102°, 2.03
4: C2-C3-C4-N5 -107°; C3-C4-S7-C8 94°, 3.28

C#CC/C(=N\C)[S@@](C)=O:

1: C2-C3-C4-N5 -71°; C3-C4-S7-C8 -95°, 0.00
2: C2-C3-C4-N5 67°; C3-C4-S7-C8 -118°, 0.85
3: C2-C3-C4-N5 -75°; C3-C4-S7-C8 80°, 5.77

CC(=O)Nc1ccc(C(=O)c2cnoc2)c(C(F)(F)F)n1:

1: C1-C2-N4-C5 179°; C2-N4-C5-C6 -1°; C7-C8-C9-O10 -58°; C8-C9-C11-C12 177°; C8-C16-C17-F18 98°, 0.00
2: C1-C2-N4-C5 -177°; C2-N4-C5-C6 -1°; C7-C8-C9-O10 -122°; C8-C9-C11-C12 -174°; C8-C16-C17-F18 -85°, 0.48
3: C1-C2-N4-C5 -178°; C2-N4-C5-C6 -2°; C7-C8-C9-O10 -57°; C8-C9-C11-C12 -4°; C8-C16-C17-F18 -139°, 0.89
4: C1-C2-N4-C5 180°; C2-N4-C5-C6 0°; C7-C8-C9-O10 123°; C8-C9-C11-C12 -11°; C8-C16-C17-F18 -153°, 1.14

CC(=O)N[C@@H](Cc1nc2c([nH]1)CCN2)[C@@H](C)c1nnsn1:

1: C1-C2-N4-C5 168°; C2-N4-C5-C6 162°; N4-C5-C6-C7 61°; C5-C6-C7-N8 -47°; N4-C5-C15-C16 175°; hydrogen bond N4-H···N8 2.09 Å, 0.00
2: C1-C2-N4-C5 -173°; C2-N4-C5-C6 134°; N4-C5-C6-C7 61°; C5-C6-C7-N8 -75°; N4-C5-C15-C16 57°; hydrogen bond N4-H···N8 2.18 Å; hydrogen bond N11-H···N21 2.25 Å, 0.36
3: C1-C2-N4-C5 -173°; C2-N4-C5-C6 135°; N4-C5-C6-C7 60°; C5-C6-C7-N8 -79°; N4-C5-C15-C16 58°; hydrogen bond N4-H···N8 2.21 Å; hydrogen bond N11-H···N21 2.28 Å, 0.66
4: C1-C2-N4-C5 175°; C2-N4-C5-C6 111°; N4-C5-C6-C7 -65°; C5-C6-C7-N8 171°; N4-C5-C15-C16 162°; hydrogen bond N4-H···N18 2.20 Å; hydrogen bond N11-H···O3 1.90 Å, 1.14
5: C1-C2-N4-C5 -178°; C2-N4-C5-C6 74°; N4-C5-C6-C7 56°; C5-C6-C7-N8 92°; N4-C5-C15-C16 170°; hydrogen bond N4-H···N18 2.08 Å, 1.90